Vibrations of CO[C@@H]1CCN(C#N)C(=O)C1, C7H10N2O2 (computed, gas phase, harmonic):

Frequencies (harmonic, cm-1): 52, 80, 96, 146, 152, 198, 211, 275, 318, 417, 443, 446, 485, 508, 570, 612, 670, 702, 843, 927, 948, 1009, 1017, 1093, 1124, 1145, 1170, 1180, 1189, 1225, 1248, 1270, 1286, 1315, 1321, 1354, 1394, 1424, 1442, 1469, 1484, 1499, 1506, 1519, 1530, 1782, 2298, 2967, 3008, 3046, 3050, 3060, 3072, 3117, 3123, 3130, 3149
Zero-point energy: 4.657 eV
Entropy at 298.15 K (vibrations below 60 cm^-1 counted as 60): 427.8 J/(mol K)
Rotational constants (GHz): 2.592, 0.665, 0.549